# Electron affinities of radicals (calculated, isolated molecules, 298.15 K, ±0.5 kcal/mol)

| radical | anion | electron affinity (kcal/mol) |
| --- | --- | --- |
| CC(C)C1C[N]CC1F | CC(C)C1C[N-]CC1F | 20.3 |